**Calculated conformers (isolated molecules, atoms numbered as in the SMILES, hydrogens last, machine-learned potential, ±0.4 kJ/mol)**

**N#CC[C@@H](Br)CF**

| conformer | shape | energy above the lowest (kJ/mol) |
| --- | --- | --- |
| 1 | C2-C3-C4-Br5 -65°; C3-C4-C6-F7 59° | 0.00 |
| 2 | C2-C3-C4-Br5 66°; C3-C4-C6-F7 61° | 1.52 |
| 3 | C2-C3-C4-Br5 174°; C3-C4-C6-F7 -55° | 2.28 |
| 4 | C2-C3-C4-Br5 175°; C3-C4-C6-F7 176° | 6.03 |
| 5 | C2-C3-C4-Br5 65°; C3-C4-C6-F7 -53° | 7.47 |

**N#CC[C@@H](Br)Cc1ccc(F)cc1**

| conformer | shape | energy above the lowest (kJ/mol) |
| --- | --- | --- |
| 1 | C2-C3-C4-Br5 -70°; C3-C4-C6-C7 59°; C4-C6-C7-C8 75° | 0.00 |
| 2 | C2-C3-C4-Br5 176°; C3-C4-C6-C7 -53°; C4-C6-C7-C8 91° | 0.40 |
| 3 | C2-C3-C4-Br5 173°; C3-C4-C6-C7 173°; C4-C6-C7-C8 99° | 3.13 |
| 4 | C2-C3-C4-Br5 65°; C3-C4-C6-C7 63°; C4-C6-C7-C8 72° | 6.03 |
| 5 | C2-C3-C4-Br5 -68°; C3-C4-C6-C7 173°; C4-C6-C7-C8 102° | 6.51 |

**N#CC[C@@H](Br)c1ccc(C#N)cc1**

| conformer | shape | energy above the lowest (kJ/mol) |
| --- | --- | --- |
| 1 | C2-C3-C4-Br5 175°; C3-C4-C6-C7 114° | 0.00 |
| 2 | C2-C3-C4-Br5 64°; C3-C4-C6-C7 -62° | 3.40 |

**N#CCC[C@@H](Br)C(F)F**

| conformer | shape | energy above the lowest (kJ/mol) |
| --- | --- | --- |
| 1 | C2-C3-C4-C5 58°; C3-C4-C5-Br6 64°; C4-C5-C7-F8 -52° | 0.00 |
| 2 | C2-C3-C4-C5 58°; C3-C4-C5-Br6 62°; C4-C5-C7-F8 57° | 3.10 |
| 3 | C2-C3-C4-C5 178°; C3-C4-C5-Br6 66°; C4-C5-C7-F8 -51° | 4.76 |
| 4 | C2-C3-C4-C5 -57°; C3-C4-C5-Br6 175°; C4-C5-C7-F8 -45° | 5.28 |
| 5 | C2-C3-C4-C5 176°; C3-C4-C5-Br6 -65°; C4-C5-C7-F8 50° | 8.53 |

**N#Cc1ccc([C@@H](Br)CC(F)F)cc1**

| conformer | shape | energy above the lowest (kJ/mol) |
| --- | --- | --- |
| 1 | C5-C6-C7-Br8 116°; C6-C7-C9-C10 174°; C7-C9-C10-F11 -177° | 0.00 |
| 2 | C5-C6-C7-Br8 121°; C6-C7-C9-C10 59°; C7-C9-C10-F11 175° | 1.38 |
| 3 | C5-C6-C7-Br8 117°; C6-C7-C9-C10 68°; C7-C9-C10-F11 53° | 5.96 |
| 4 | C5-C6-C7-Br8 106°; C6-C7-C9-C10 67°; C7-C9-C10-F11 173° | 9.26 |
| 5 | C5-C6-C7-Br8 144°; C6-C7-C9-C10 -65°; C7-C9-C10-F11 -172° | 11.50 |

**N#Cc1ccc([C@@H](Br)CCCO)cc1**

| conformer | shape | energy above the lowest (kJ/mol) |
| --- | --- | --- |
| 1 | C5-C6-C7-Br8 -59°; C6-C7-C9-C10 60°; C7-C9-C10-C11 75°; C9-C10-C11-O12 -66°; C10-C11-O12-H24 -178° | 0.00 |
| 2 | C5-C6-C7-Br8 123°; C6-C7-C9-C10 178°; C7-C9-C10-C11 -50°; C9-C10-C11-O12 -50°; C10-C11-O12-H24 -69° | 1.80 |
| 3 | C5-C6-C7-Br8 116°; C6-C7-C9-C10 174°; C7-C9-C10-C11 -174°; C9-C10-C11-O12 62°; C10-C11-O12-H24 179° | 1.98 |
| 4 | C5-C6-C7-Br8 113°; C6-C7-C9-C10 63°; C7-C9-C10-C11 -175°; C9-C10-C11-O12 62°; C10-C11-O12-H24 69° | 3.67 |
| 5 | C5-C6-C7-Br8 -67°; C6-C7-C9-C10 62°; C7-C9-C10-C11 180°; C9-C10-C11-O12 -66°; C10-C11-O12-H24 76° | 5.53 |